Isomers (calculated, isolated molecules, 298.15 K, from a machine-learned potential, ±0.3 kcal/mol)

C9H13BO3

| isomer | ΔH relative to the lowest isomer listed (kcal/mol) |
| --- | --- |
| OB(O)[C@@H]1CC[C@H](c2ccco2)C1 | 0.0 |
| OB(O)[C@@H]1CC[C@@H](c2ccco2)C1 | 2.1 |

C6H6N2S

| isomer | ΔH relative to the lowest isomer listed (kcal/mol) |
| --- | --- |
| N#CCc1ccc(N)s1 | 0.0 |
| CSc1ccc(C#N)[nH]1 | 0.2 |
| N=C=NCc1cccs1 | 10.7 |
| [N-]=[N+]=CCc1cccs1 | 33.6 |
| C#CNC(=S)NC#CC | 74.2 |